**Computed conformers of CC/C=C\C(=O)OC[S@@](C)=O (gas phase, atoms numbered as in the SMILES, hydrogens last, machine-learned potential, ±0.4 kJ/mol)**

| conformer | shape | energy above the lowest (kJ/mol) |
| --- | --- | --- |
| 1 | C1-C2-C3-C4 92°; C3-C4-C5-O6 -9°; C4-C5-O7-C8 180°; C5-O7-C8-S9 88°; O7-C8-S9-C10 65° | 0.0 |
| 2 | C1-C2-C3-C4 -101°; C3-C4-C5-O6 8°; C4-C5-O7-C8 -179°; C5-O7-C8-S9 105°; O7-C8-S9-C10 -53° | 0.1 |
| 3 | C1-C2-C3-C4 112°; C3-C4-C5-O6 -6°; C4-C5-O7-C8 -180°; C5-O7-C8-S9 105°; O7-C8-S9-C10 -53° | 0.4 |
| 4 | C1-C2-C3-C4 98°; C3-C4-C5-O6 -8°; C4-C5-O7-C8 -180°; C5-O7-C8-S9 -107°; O7-C8-S9-C10 72° | 1.1 |
| 5 | C1-C2-C3-C4 99°; C3-C4-C5-O6 -9°; C4-C5-O7-C8 178°; C5-O7-C8-S9 -84°; O7-C8-S9-C10 171° | 1.2 |